# Electron affinities of radicals (computed, gas phase, 298.15 K, machine-learned potential, ±0.5 kcal/mol)

| radical | anion | electron affinity (kcal/mol) |
| --- | --- | --- |
| [NH]CCS(=O)(=O)NCF | [NH-]CCS(=O)(=O)NCF | 29.9 |
| [NH]CCS(=O)(=O)NCC=O | [NH-]CCS(=O)(=O)NCC=O | 30.2 |
| [NH]CCS(=O)(=O)NCO | [NH-]CCS(=O)(=O)NCO | 31.5 |
| NC[CH]S(=O)(=O)NCN | NC[CH-]S(=O)(=O)NCN | 48.4 |
| NC[CH]S(=O)(=O)NCF | NC[CH-]S(=O)(=O)NCF | 50.9 |
| NC[CH]S(=O)(=O)NCC=O | NC[CH-]S(=O)(=O)NCC=O | 52.1 |
| NC[CH]S(=O)(=O)NCCO | NC[CH-]S(=O)(=O)NCCO | 52.1 |
| NCCNS(=O)(=O)[CH]c1ccccc1 | NCCNS(=O)(=O)[CH-]c1ccccc1 | 54.0 |
| NCCS(=O)(=O)N[CH]C=O | NCCS(=O)(=O)N[CH-]C=O | 54.5 |
| NC[CH]S(=O)(=O)NCO | NC[CH-]S(=O)(=O)NCO | 57.6 |
| NCCS(=O)(=O)NC[O] | NCCS(=O)(=O)NC[O-] | 69.1 |
| NCC[N]S(=O)(=O)Cc1ccccc1 | NCC[N-]S(=O)(=O)Cc1ccccc1 | 74.0 |
| NCCS(=O)(=O)[N]CN | NCCS(=O)(=O)[N-]CN | 74.9 |
| NCCS(=O)(=O)[N]CC=O | NCCS(=O)(=O)[N-]CC=O | 77.3 |
| NCCS(=O)(=O)[N]CCO | NCCS(=O)(=O)[N-]CCO | 78.0 |
| NCCS(=O)(=O)[N]CO | NCCS(=O)(=O)[N-]CO | 81.4 |
| NCCS(=O)(=O)[N]CF | NCCS(=O)(=O)[N-]CF | 84.3 |